Conformers of CC(C)(C)C/C=C/C(=O)CC1CC1, computed (gas phase, atoms numbered as in the SMILES, hydrogens last, machine-learned potential, ±0.4 kJ/mol):

conformer,shape,energy above the lowest (kJ/mol)
1,C1-C2-C5-C6 180°; C2-C5-C6-C7 -117°; C6-C7-C8-O9 177°; C7-C8-C10-C11 -76°; C8-C10-C11-C12 -77°,0.0
2,C1-C2-C5-C6 60°; C2-C5-C6-C7 116°; C6-C7-C8-O9 180°; C7-C8-C10-C11 177°; C8-C10-C11-C12 -88°,0.9
3,C1-C2-C5-C6 -61°; C2-C5-C6-C7 -114°; C6-C7-C8-O9 -178°; C7-C8-C10-C11 176°; C8-C10-C11-C12 -88°,0.9
4,C1-C2-C5-C6 180°; C2-C5-C6-C7 115°; C6-C7-C8-O9 -1°; C7-C8-C10-C11 -173°; C8-C10-C11-C12 159°,1.5
5,C1-C2-C5-C6 60°; C2-C5-C6-C7 115°; C6-C7-C8-O9 0°; C7-C8-C10-C11 172°; C8-C10-C11-C12 -89°,1.6